Calculated bond dissociation enthalpies (gas phase, 298.15 K, ±2 kJ/mol)

CC(C)(C)c1ccc(C#N)s1:

bond	radicals formed	bond dissociation enthalpy (kJ/mol)
C-C	CC(C)(C)c1cc[c]s1 + [C]#N	576.3
C-H	CC(C)(C)c1c[c]c(C#N)s1 + hydrogen atom, [H]	488.5
C-H	CC(C)(C)c1[c]cc(C#N)s1 + hydrogen atom, [H]	483.2
C-C	tert-butyl radical, C[C](C)C + N#Cc1cc[c]s1	443.7
C-H	[CH2]C(C)(C)c1ccc(C#N)s1 + hydrogen atom, [H]	429.8
C-C	methyl radical, [CH3] + C[C](C)c1ccc(C#N)s1	300.6

CC(C)(C)c1ccc(C(=O)O)s1:

bond	radicals formed	bond dissociation enthalpy (kJ/mol)
C-H	CC(C)(C)c1c[c]c(C(=O)O)s1 + hydrogen atom, [H]	487.0
C-H	CC(C)(C)c1[c]cc(C(=O)O)s1 + hydrogen atom, [H]	481.3
C-C	CC(C)(C)c1cc[c]s1 + O=[C]O	467.5
O-H	CC(C)(C)c1ccc(C([O])=O)s1 + hydrogen atom, [H]	459.9
C-O	CC(C)(C)c1ccc([C]=O)s1 + hydroxyl radical, [OH]	450.7
C-C	tert-butyl radical, C[C](C)C + O=C(O)c1cc[c]s1	440.2
C-H	[CH2]C(C)(C)c1ccc(C(=O)O)s1 + hydrogen atom, [H]	429.7
C-C	methyl radical, [CH3] + C[C](C)c1ccc(C(=O)O)s1	300.0

CC(C)(C)c1ccc(C(C)(C)C)s1:

bond	radicals formed	bond dissociation enthalpy (kJ/mol)
C-H	CC(C)(C)c1[c]cc(C(C)(C)C)s1 + hydrogen atom, [H]	478.6
C-C	tert-butyl radical, C[C](C)C + CC(C)(C)c1cc[c]s1	438.4
C-H	[CH2]C(C)(C)c1ccc(C(C)(C)C)s1 + hydrogen atom, [H]	428.8
C-C	methyl radical, [CH3] + C[C](C)c1ccc(C(C)(C)C)s1	305.0

CC(C)(C)c1ccc(C(F)(F)F)s1:

bond	radicals formed	bond dissociation enthalpy (kJ/mol)
C-F	CC(C)(C)c1ccc([C](F)F)s1 + fluorine atom, [F]	492.0
C-H	CC(C)(C)c1c[c]c(C(F)(F)F)s1 + hydrogen atom, [H]	488.1
C-H	CC(C)(C)c1[c]cc(C(F)(F)F)s1 + hydrogen atom, [H]	482.9
C-C	CC(C)(C)c1cc[c]s1 + F[C](F)F	476.0
C-C	tert-butyl radical, C[C](C)C + FC(F)(F)c1cc[c]s1	443.2
C-H	[CH2]C(C)(C)c1ccc(C(F)(F)F)s1 + hydrogen atom, [H]	429.8
C-C	methyl radical, [CH3] + C[C](C)c1ccc(C(F)(F)F)s1	305.4

CC(C)c1ccc(C(C)C)s1:

bond	radicals formed	bond dissociation enthalpy (kJ/mol)
C-H	CC(C)c1[c]cc(C(C)C)s1 + hydrogen atom, [H]	481.1
C-C	isopropyl radical, C[CH]C + CC(C)c1cc[c]s1	443.8
C-H	[CH2]C(C)c1ccc(C(C)C)s1 + hydrogen atom, [H]	426.4
C-H	C[C](C)c1ccc(C(C)C)s1 + hydrogen atom, [H]	346.0
C-C	methyl radical, [CH3] + C[CH]c1ccc(C(C)C)s1	308.8

CC(C)c1ccc(C(N)=O)s1:

bond	radicals formed	bond dissociation enthalpy (kJ/mol)
C-H	CC(C)c1[c]cc(C(N)=O)s1 + hydrogen atom, [H]	482.4
C-H	CC(C)c1c[c]c(C(N)=O)s1 + hydrogen atom, [H]	477.8
N-H	CC(C)c1ccc(C([NH])=O)s1 + hydrogen atom, [H]	460.5
C-C	isopropyl radical, C[CH]C + NC(=O)c1cc[c]s1	445.5
C-C	CC(C)c1cc[c]s1 + N[C]=O	442.6
C-H	[CH2]C(C)c1ccc(C(N)=O)s1 + hydrogen atom, [H]	428.0
C-N	CC(C)c1ccc([C]=O)s1 + amino radical, [NH2]	403.6
C-H	C[C](C)c1ccc(C(N)=O)s1 + hydrogen atom, [H]	341.4
C-C	methyl radical, [CH3] + C[CH]c1ccc(C(N)=O)s1	304.1